## Computed conformers (isolated molecules, atoms numbered as in the SMILES, hydrogens last, ±0.4 kJ/mol)

### C[S@](=O)[P@H]CC(N)=O

conformer	shape	energy above the lowest (kJ/mol)
1	C1-S2-P4-C5 160°; S2-P4-C5-C6 -99°; P4-C5-C6-N7 79°; C5-C6-N7-H15 -173°; hydrogen bond N7-H···O3 1.92 Å	0.00
2	C1-S2-P4-C5 147°; S2-P4-C5-C6 71°; P4-C5-C6-N7 -97°; C5-C6-N7-H15 9°; hydrogen bond N7-H···O3 2.18 Å	4.52
3	C1-S2-P4-C5 160°; S2-P4-C5-C6 -160°; P4-C5-C6-N7 177°; C5-C6-N7-H15 -9°	14.45

### C[S@](=O)[P@@H]CC(N)=O

conformer	shape	energy above the lowest (kJ/mol)
1	C1-S2-P4-C5 85°; S2-P4-C5-C6 97°; P4-C5-C6-N7 -85°; C5-C6-N7-H15 10°; hydrogen bond N7-H···O3 1.95 Å	0.00
2	C1-S2-P4-C5 103°; S2-P4-C5-C6 -85°; P4-C5-C6-N7 91°; C5-C6-N7-H15 180°; hydrogen bond N7-H···O3 2.02 Å	1.90
3	C1-S2-P4-C5 150°; S2-P4-C5-C6 63°; P4-C5-C6-N7 -96°; C5-C6-N7-H15 13°; hydrogen bond N7-H···O3 2.10 Å	7.95
4	C1-S2-P4-C5 100°; S2-P4-C5-C6 -80°; P4-C5-C6-N7 163°; C5-C6-N7-H15 -19°	10.46

### COc1c(Cl)ccc(Cl)c1CS(C)(=O)=O

conformer	shape	energy above the lowest (kJ/mol)
1	C1-O2-C3-C4 -62°; C8-C10-C11-S12 97°; C10-C11-S12-C13 -67°	0.00
2	C1-O2-C3-C4 -81°; C8-C10-C11-S12 -87°; C10-C11-S12-C13 -66°	4.14
3	C1-O2-C3-C4 -64°; C8-C10-C11-S12 91°; C10-C11-S12-C13 -176°	6.59
4	C1-O2-C3-C4 -81°; C8-C10-C11-S12 85°; C10-C11-S12-C13 -132°	7.60